Reaction energies (computed, gas phase, 298.15 K, machine-learned potential, ±3 kJ/mol)

| reaction | ΔH (kJ/mol) | Gibbs energy of reaction (kJ/mol) |
| --- | --- | --- |
| C#CC(O)CCC#N + C ⇌ C#CC(O)CC + CC#N | 9.8 | 4.5 |
| C#CC(O)Cc1ccc(C(F)(F)F)cc1 + ClCl ⇌ C#CC(O)Cc1ccc(C(F)(F)F)c(Cl)c1 + Cl | -109.9 | -106.6 |